Calculated conformers of OB(O)O[C@@H](c1ccncc1)C1CCCCC1 (isolated molecules, atoms numbered as in the SMILES, hydrogens last, from a machine-learned potential, ±0.4 kJ/mol)

conformer,shape,ΔE (kJ/mol)
1,H18-O1-B2-O3 -179°; O1-B2-O3-H19 1°; O1-B2-O4-C5 -179°; B2-O4-C5-C6 113°; O4-C5-C6-C7 -133°; C5 on C12 equatorial,0.0
2,H18-O1-B2-O3 -3°; O1-B2-O3-H19 170°; O1-B2-O4-C5 173°; B2-O4-C5-C6 70°; O4-C5-C6-C7 -148°; C5 on C12 equatorial,12.5
3,H18-O1-B2-O3 1°; O1-B2-O3-H19 0°; O1-B2-O4-C5 -1°; B2-O4-C5-C6 121°; O4-C5-C6-C7 -166°; C5 on C12 equatorial,16.5
4,H18-O1-B2-O3 1°; O1-B2-O3-H19 1°; O1-B2-O4-C5 -176°; B2-O4-C5-C6 82°; O4-C5-C6-C7 -151°; C5 on C12 equatorial,18.0
5,H18-O1-B2-O3 -3°; O1-B2-O3-H19 0°; O1-B2-O4-C5 -4°; B2-O4-C5-C6 -69°; O4-C5-C6-C7 97°; C5 on C12 equatorial,32.4